Computed geometry (gas phase, Å, at the energy minimum):

O=C(c1nc[nH]n1)[C@H]1CC[C@@H]2OCC[C@@H]21, C10H13N3O2

Rotational constants (GHz): 1.744, 0.323, 0.316

28
O=C(c1nc[nH]n1)[C@H]1CC[C@@H]2OCC[C@@H]21 C10H13N3O2
N -1.36 0.52 -4.42
H 1.08 -1.78 3.67
C -0.46 -0.21 2.17
H 0.96 1.67 0.74
C -0.14 1.01 -4.19
H 1.18 -0.21 -0.76
C 1.70 -1.20 1.67
C 1.48 -0.90 3.15
C -0.89 -0.53 -1.09
H -0.33 1.96 -0.42
H -1.97 0.87 1.10
O -1.83 -1.20 -0.74
C 0.26 -0.16 -0.18
H 2.36 -0.55 3.67
C -0.84 0.03 -2.47
H 0.43 1.56 -4.92
C 0.02 1.28 0.35
H -1.25 -0.79 2.65
N 0.23 0.73 -2.96
C 0.29 -1.02 1.08
H 2.11 -2.19 1.49
H -1.92 0.56 -5.25
O 0.52 0.14 3.15
H -1.02 1.89 2.19
H 2.39 -0.46 1.26
H -0.19 -1.98 0.91
C -0.97 1.05 1.49
N -1.83 -0.12 -3.33

O=C[C@H]1CC[C@H]([C@@H]2CO2)C1=O, C8H10O3

Rotational constants (GHz): 2.623, 0.686, 0.590

21
O=C[C@H]1CC[C@H]([C@@H]2CO2)C1=O C8H10O3
C 1.37 0.33 -2.74
H 2.12 -0.43 0.25
C -1.21 -0.15 0.01
H 0.61 -0.98 2.10
H -0.66 -0.50 -2.68
C -1.92 -0.30 2.41
C 1.17 0.09 0.29
H 1.47 0.23 -3.81
C 0.12 -0.52 -0.64
H 1.33 1.13 0.00
O 0.40 1.29 -2.32
O -1.58 -0.94 3.37
C 0.14 -0.09 -2.08
C -0.94 0.33 1.44
H 0.18 -1.61 -0.60
C 0.53 0.02 1.69
H -2.98 -0.15 2.16
H 2.30 0.35 -2.18
O -2.30 -0.22 -0.51
H -1.14 1.40 1.44
H 0.99 0.70 2.39

O=C[C@H]1CC[C@@H]([C@H]2CO2)C1=O, C8H10O3

Rotational constants (GHz): 1.726, 0.853, 0.797

21
O=C[C@H]1CC[C@@H]([C@H]2CO2)C1=O C8H10O3
C 0.89 0.76 -1.61
H -2.01 0.64 -0.60
H -0.06 -2.49 1.44
O 1.84 -1.62 -0.26
O 0.15 0.09 3.09
H -2.07 -1.56 0.46
C 0.65 -0.74 2.38
C 0.75 -1.17 -0.04
O 1.35 1.82 -0.77
C 0.49 2.14 -1.88
H 1.69 -1.07 2.53
H 1.67 0.32 -2.22
H 0.97 2.68 -2.68
H -0.50 2.47 -1.60
C -0.03 -0.23 -0.95
H -0.74 1.19 0.50
H -1.92 -0.46 1.83
C -1.13 0.33 -0.05
C -0.07 -1.42 1.23
H -0.47 -0.86 -1.73
C -1.44 -0.81 0.93

CC(=O)Oc1ccc([S@](C)=O)[nH]1, C7H9NO3S

Rotational constants (GHz): 1.679, 0.468, 0.395

21
CC(=O)Oc1ccc([S@](C)=O)[nH]1 C7H9NO3S
H 2.36 2.09 -2.97
H -1.18 -2.90 -0.07
H 0.86 2.78 -3.65
H 1.64 3.51 -2.22
H -0.66 -3.47 1.56
H 2.27 0.90 1.85
C 0.44 -0.35 2.27
N -0.44 0.03 0.25
C -0.63 -0.61 1.45
H 0.58 -0.71 3.27
O -0.47 1.22 -2.12
C 1.41 2.58 -2.74
C 0.60 1.69 -1.85
H -1.13 0.10 -0.49
O -3.07 -1.03 0.69
O 1.26 1.48 -0.68
C 0.73 0.70 0.31
H -2.32 -3.81 0.98
C 1.33 0.49 1.53
S -2.09 -1.56 1.67
C -1.49 -3.10 0.96

CC(=O)CCC#COc1ccccc1, C12H12O2

Rotational constants (GHz): 1.254, 0.369, 0.306

26
CC(=O)CCC#COc1ccccc1 C12H12O2
C 0.62 -1.45 3.21
H 1.47 -0.81 2.98
H -0.41 1.04 3.22
C -0.85 1.71 -0.24
C -2.17 0.97 1.95
H 2.06 -1.66 -4.25
H -2.67 1.82 2.41
H -0.27 -0.60 -0.79
O -1.01 -1.53 1.47
C -0.58 -0.94 2.44
H 0.82 -2.32 -2.21
C -1.21 0.34 2.95
O -0.19 2.05 -1.32
C 0.89 -1.28 -2.49
H 0.45 -1.38 4.28
C 1.59 -0.91 -3.63
H -2.94 0.24 1.68
H 0.84 -2.47 2.92
H -1.73 0.09 3.88
H 1.13 2.46 -3.44
C 1.08 1.41 -3.19
C 0.28 -0.32 -1.68
C 0.39 1.01 -2.05
C 1.68 0.44 -3.98
C -1.48 1.40 0.74
H 2.22 0.73 -4.87

C#CC(=O)CC(=O)c1cccs1, C9H6O2S

Rotational constants (GHz): 1.428, 0.568, 0.491

18
C#CC(=O)CC(=O)c1cccs1 C9H6O2S
H 0.62 2.09 -0.67
C 1.58 -0.95 2.16
C 0.44 0.02 -1.27
O 0.43 -0.58 -2.33
C 1.92 -2.15 1.58
C -1.39 1.50 -0.38
H -0.28 1.78 -2.18
C 0.95 -0.59 -0.04
C -0.10 1.44 -1.17
C -2.50 0.75 -0.93
S 1.56 -2.20 -0.09
H 2.36 -3.01 2.06
H 1.73 -0.73 3.20
O -1.49 2.12 0.66
H -4.17 -0.48 -1.86
C 1.03 -0.05 1.22
C -3.38 0.09 -1.43
H 0.69 0.94 1.47